Calculated conformers (isolated molecules, atoms numbered as in the SMILES, hydrogens last, machine-learned potential, ±0.1 kcal/mol):

Fc1ccc(/C=C/C=C/C=C\C(F)(F)F)cc1

{"conformer": "1", "shape": "C4-C5-C6-C7 3°; C6-C7-C8-C9 180°; C8-C9-C10-C11 180°; C10-C11-C12-F13 122°", "delta_e_kcal_per_mol": 0.00}
{"conformer": "2", "shape": "C4-C5-C6-C7 168°; C6-C7-C8-C9 -24°; C8-C9-C10-C11 -178°; C10-C11-C12-F13 133°", "delta_e_kcal_per_mol": 3.23}
{"conformer": "3", "shape": "C4-C5-C6-C7 175°; C6-C7-C8-C9 179°; C8-C9-C10-C11 -34°; C10-C11-C12-F13 82°", "delta_e_kcal_per_mol": 3.86}
{"conformer": "4", "shape": "C4-C5-C6-C7 -163°; C6-C7-C8-C9 29°; C8-C9-C10-C11 39°; C10-C11-C12-F13 37°", "delta_e_kcal_per_mol": 7.22}
{"conformer": "5", "shape": "C4-C5-C6-C7 -162°; C6-C7-C8-C9 31°; C8-C9-C10-C11 -35°; C10-C11-C12-F13 81°", "delta_e_kcal_per_mol": 7.57}

Fc1ccc(/C=C/C=C\C=C/C(F)(F)F)cc1

{"conformer": "1", "shape": "C4-C5-C6-C7 6°; C6-C7-C8-C9 -180°; C8-C9-C10-C11 -179°; C10-C11-C12-F13 59°", "delta_e_kcal_per_mol": 0.00}
{"conformer": "2", "shape": "C4-C5-C6-C7 -173°; C6-C7-C8-C9 37°; C8-C9-C10-C11 -167°; C10-C11-C12-F13 49°", "delta_e_kcal_per_mol": 3.09}
{"conformer": "3", "shape": "C4-C5-C6-C7 -15°; C6-C7-C8-C9 -178°; C8-C9-C10-C11 56°; C10-C11-C12-F13 135°", "delta_e_kcal_per_mol": 3.60}

Fc1ccc(/C=C/C=C/C=C/[C@@H]2CO2)cc1

{"conformer": "1", "shape": "C4-C5-C6-C7 -180°; C6-C7-C8-C9 -179°; C8-C9-C10-C11 -179°; C10-C11-C12-C13 -151°", "delta_e_kcal_per_mol": 0.00}
{"conformer": "2", "shape": "C4-C5-C6-C7 -9°; C6-C7-C8-C9 179°; C8-C9-C10-C11 179°; C10-C11-C12-C13 67°", "delta_e_kcal_per_mol": 0.62}
{"conformer": "3", "shape": "C4-C5-C6-C7 180°; C6-C7-C8-C9 180°; C8-C9-C10-C11 28°; C10-C11-C12-C13 69°", "delta_e_kcal_per_mol": 3.68}
{"conformer": "4", "shape": "C4-C5-C6-C7 170°; C6-C7-C8-C9 179°; C8-C9-C10-C11 24°; C10-C11-C12-C13 67°", "delta_e_kcal_per_mol": 3.74}
{"conformer": "5", "shape": "C4-C5-C6-C7 178°; C6-C7-C8-C9 180°; C8-C9-C10-C11 -25°; C10-C11-C12-C13 68°", "delta_e_kcal_per_mol": 3.85}